**Reaction enthalpies from bond strengths, calculated (gas phase, 298.15 K, bond dissociation enthalpies in kcal/mol, ±0.5 kcal/mol)**

C#CCNC(=O)CF + [H][H] -> C#CCNC(C)=O + F: ΔH -22.4 kcal/mol
  broken: C-F in C#CCNC(=O)CF 108.3, H-H in [H][H] 104.1
  formed: C-H in C#CCNC(C)=O 98.5, F-H in F 136.3

C=C(C)CC(=O)NCN + C -> C=C(C)CC(C)=O + NCN: ΔH 18.4 kcal/mol
  broken: C-N in C=C(C)CC(=O)NCN 97.7, C-H in C 104.7
  formed: C-C in C=C(C)CC(C)=O 84.2, N-H in NCN 99.8

C=C(C)CNC(C)=O + [H][H] -> C + C=C(C)CNC=O: ΔH -6.5 kcal/mol
  broken: C-C in C=C(C)CNC(C)=O 88.2, H-H in [H][H] 104.1
  formed: C-H in C 104.7, C-H in C=C(C)CNC=O 94.1